Calculated positions (Å), relaxed molecules. Atoms in the order of the SMILES, hydrogens last

atom,x (Å),y (Å),z (Å)
C1,-1.940,-0.847,0.625
C2,-0.686,-0.519,0.285
C3,-0.372,0.869,-0.051
C4,0.836,1.334,-0.395
C5,1.076,2.765,-0.713
Cl6,1.639,2.951,-2.410
C7,0.438,-1.529,0.223
N8,0.131,-2.908,0.555
H9,-2.718,-0.097,0.655
H10,-2.215,-1.861,0.877
H11,-1.204,1.566,-0.015
H12,1.694,0.677,-0.459
H13,1.860,3.197,-0.099
H14,0.169,3.354,-0.615
H15,1.240,-1.194,0.886
H16,0.861,-1.510,-0.784
H17,-0.228,-2.977,1.497
H18,-0.582,-3.272,-0.062

Bonds of each atom but hydrogen, with their lengths:
C1: C2 1.340, H9 1.081, H10 1.080
C2: C1 1.340, C3 1.462, C7 1.512
C3: C2 1.462, C4 1.339, H11 1.086
C4: C3 1.339, C5 1.485, H12 1.083
C5: C4 1.485, Cl6 1.798, H13 1.085, H14 1.086
Cl6: C5 1.798
C7: C2 1.512, N8 1.451, H15 1.093, H16 1.092
N8: C7 1.451, H17 1.010, H18 1.011

Double bonds: C1=C2, C3=C4

SMILES: C=C(/C=C/CCl)CN

---

atom,x (Å),y (Å),z (Å)
C1,1.800,-0.940,-0.557
C2,1.145,-0.513,0.522
C3,0.448,0.815,0.612
C4,-1.051,0.618,0.678
O5,-1.700,0.877,1.665
C6,-1.744,-0.016,-0.517
Cl7,-1.296,0.765,-2.053
H8,1.876,-0.327,-1.444
H9,2.277,-1.909,-0.575
H10,1.079,-1.150,1.397
H11,0.737,1.350,1.515
H12,0.696,1.418,-0.261
H13,-2.816,0.071,-0.389
H14,-1.452,-1.060,-0.594

Bonds of each atom but hydrogen, with their lengths:
C1: C2 1.333, H8 1.081, H9 1.080
C2: C1 1.333, C3 1.502, H10 1.084
C3: C2 1.502, C4 1.513, H11 1.089, H12 1.090
C4: C3 1.513, O5 1.209, C6 1.520
O5: C4 1.209
C6: C4 1.520, Cl7 1.780, H13 1.083, H14 1.087
Cl7: C6 1.780

Double bonds: C1=C2, C4=O5

SMILES: C=CCC(=O)CCl

---

atom,x (Å),y (Å),z (Å)
C1,0.741,3.566,1.927
O2,1.168,2.199,1.890
C3,0.354,1.382,1.205
O4,-0.662,1.753,0.666
C5,0.877,-0.001,1.226
C6,0.281,-1.038,0.624
C7,-0.951,-0.986,-0.203
C8,-1.627,-2.321,-0.377
O9,-1.093,-3.373,-0.118
S10,-0.535,-0.342,-1.901
C11,0.595,-1.655,-2.384
O12,-1.750,-0.513,-2.726
H13,-0.234,3.642,2.402
H14,0.678,3.967,0.920
H15,1.493,4.088,2.506
H16,1.785,-0.153,1.790
H17,0.732,-2.018,0.713
H18,-1.659,-0.230,0.135
H19,-2.640,-2.282,-0.801
H20,0.882,-1.422,-3.407
H21,1.471,-1.638,-1.739
H22,0.097,-2.621,-2.345

Bonds of each atom but hydrogen, with their lengths:
C1: O2 1.433, H13 1.087, H14 1.086, H15 1.083
O2: C1 1.433, C3 1.341
C3: O2 1.341, O4 1.208, C5 1.479
O4: C3 1.208
C5: C3 1.479, C6 1.339, H16 1.080
C6: C5 1.339, C7 1.485, H17 1.082
C7: C6 1.485, C8 1.506, S10 1.863, H18 1.090
C8: C7 1.506, O9 1.208, H19 1.099
O9: C8 1.208
S10: C7 1.863, C11 1.798, O12 1.479
C11: S10 1.798, H20 1.088, H21 1.088, H22 1.088
O12: S10 1.479

Double bonds: C3=O4, C5=C6, C8=O9, S10=O12

SMILES: COC(=O)/C=C\[C@H](C=O)[S@@](C)=O